Calculated conformers of C1NC[C@@H]2CCSCC[C@@H]2N1 (isolated molecules, atoms numbered as in the SMILES, hydrogens last, machine-learned potential, ±0.004 eV):

conformer: shape, ΔE (eV)
1: C5 on C4 axial; C9 on C10 equatorial, 0.000
2: differs in other angles, 0.175
3: differs in other angles, 0.251